Enthalpies of isomers of C14H23N3O2S, calculated (isolated molecules, 298.15 K, machine-learned potential, ±1.3 kJ/mol):

isomer	enthalpy above the lowest of these (kJ/mol)
NC(=O)[C@]12NCC[C@H]3SCC[C@]31CCNCC[C@H]2C=O	25
NC(=O)[C@]12NCC[C@H]3SCC[C@@]31CCNCC[C@@H]2C=O	9
NC(=O)[C@]12NCC[C@H]3SCC[C@@]31CCNCC[C@H]2C=O	4
NC(=O)[C@]12NCC[C@H]3SCC[C@]31CCNCC[C@@H]2C=O	0